## Calculated enthalpies of homolysis (gas phase, 298.15 K, machine-learned potential, ±0.017 eV)

### CC(=N)CCO

bond: radicals formed, enthalpy of homolysis (eV)
O-H: CC(=N)CC[O] + [H] (hydrogen atom), 4.683
C-O: [CH2]CC(C)=N + [OH] (hydroxyl radical), 4.236
C-H: CC(=N)C[CH]O + [H] (hydrogen atom), 4.090
C-H: [CH2]C(=N)CCO + [H] (hydrogen atom), 4.058
N-H: CC(=[N])CCO + [H] (hydrogen atom), 3.993
C-H: CC(=N)[CH]CO + [H] (hydrogen atom), 3.989
C-C: C[C]=N + [CH2]CO, 3.974
C-C: [CH3] (methyl radical) + N=[C]CCO, 3.899
C-C: [CH2]C(C)=N + [CH2]O, 3.535

### CC(=N)CN

N-H: CC(=N)C[NH] + [H] (hydrogen atom), 4.338
C-H: [CH2]C(=N)CN + [H] (hydrogen atom), 4.047
N-H: CC(=[N])CN + [H] (hydrogen atom), 3.955
C-C: [CH3] (methyl radical) + N=[C]CN, 3.873
C-H: CC(=N)[CH]N + [H] (hydrogen atom), 3.559
C-C: C[C]=N + [CH2]N, 3.544
C-N: [CH2]C(C)=N + [NH2] (amino radical), 3.384

### CC(=N)CO

O-H: CC(=N)C[O] + [H] (hydrogen atom), 4.687
N-H: CC(=[N])CO + [H] (hydrogen atom), 4.088
C-H: [CH2]C(=N)CO + [H] (hydrogen atom), 4.068
C-C: [CH3] (methyl radical) + N=[C]CO, 3.992
C-O: [CH2]C(C)=N + [OH] (hydroxyl radical), 3.831
C-C: C[C]=N + [CH2]O, 3.805
C-H: CC(=N)[CH]O + [H] (hydrogen atom), 3.502

### CC(=N)Cl

N-H: CC(=[N])Cl + [H] (hydrogen atom), 4.164
C-H: [CH2]C(=N)Cl + [H] (hydrogen atom), 4.115
C-C: [CH3] (methyl radical) + N=[C]Cl, 4.068
C-Cl: C[C]=N + [Cl] (chlorine atom), 3.761

### CC(=N)N(C)C

C-H: [CH2]C(=N)N(C)C + [H] (hydrogen atom), 4.171
N-H: CC(=[N])N(C)C + [H] (hydrogen atom), 4.134
C-H: [CH2]N(C)C(C)=N + [H] (hydrogen atom), 3.912
C-C: [CH3] (methyl radical) + CN(C)[C]=N, 3.842
C-N: C[C]=N + C[N]C, 3.801
C-N: C[N]C(C)=N + [CH3] (methyl radical), 3.427

### CC(=N)O

C-O: C[C]=N + [OH] (hydroxyl radical), 4.674
O-H: CC(=N)[O] + [H] (hydrogen atom), 4.372
N-H: CC(=[N])O + [H] (hydrogen atom), 4.285
C-C: [CH3] (methyl radical) + N=[C]O, 4.178
C-H: [CH2]C(=N)O + [H] (hydrogen atom), 4.159

### CC(=N)OC(F)(F)F

C-F: CC(=N)O[C](F)F + [F] (fluorine atom), 5.494
C-O: C[C]=N + [O]C(F)(F)F, 4.444
N-H: CC(=[N])OC(F)(F)F + [H] (hydrogen atom), 4.272
C-H: [CH2]C(=N)OC(F)(F)F + [H] (hydrogen atom), 4.158
C-C: [CH3] (methyl radical) + N=[C]OC(F)(F)F, 4.144
C-O: CC(=N)[O] + F[C](F)F, 3.928

### CC(=N)S

C-H: [CH2]C(=N)S + [H] (hydrogen atom), 4.114
N-H: CC(=[N])S + [H] (hydrogen atom), 3.964
C-C: [CH3] (methyl radical) + N=[C]S, 3.787
S-H: CC(=N)[S] + [H] (hydrogen atom), 3.745
C-S: C[C]=N + [SH] (sulfanyl radical), 3.284